**Conformers, computed (isolated molecules, atoms numbered as in the SMILES, hydrogens last, machine-learned potential, ±0.4 kJ/mol)**

**COC(=O)/C=C/C(C)=O**

conformer	shape	relative energy (kJ/mol)
1	C1-O2-C3-O4 0°; O2-C3-C5-C6 -180°; C5-C6-C7-C8 0°	0.0
2	C1-O2-C3-O4 0°; O2-C3-C5-C6 -180°; C5-C6-C7-C8 179°	0.3
3	C1-O2-C3-O4 0°; O2-C3-C5-C6 1°; C5-C6-C7-C8 0°	1.1
4	C1-O2-C3-O4 0°; O2-C3-C5-C6 -2°; C5-C6-C7-C8 176°	3.8

**COC(=O)/C=C\C(C)=O**

conformer	shape	relative energy (kJ/mol)
1	C1-O2-C3-O4 -1°; O2-C3-C5-C6 -178°; C5-C6-C7-C8 -82°	0.0
2	C1-O2-C3-O4 -8°; O2-C3-C5-C6 -77°; C5-C6-C7-C8 169°	5.1
3	C1-O2-C3-O4 1°; O2-C3-C5-C6 1°; C5-C6-C7-C8 -86°	5.1

**COC(=O)CC(=O)/C=C/CC(C)=O**

conformer	shape	relative energy (kJ/mol)
1	C1-O2-C3-O4 -5°; O2-C3-C5-C6 -47°; C3-C5-C6-O7 126°; C5-C6-C8-C9 -4°; C8-C9-C10-C11 -115°	0.0
2	C1-O2-C3-O4 -1°; O2-C3-C5-C6 -58°; C3-C5-C6-O7 116°; C5-C6-C8-C9 -6°; C8-C9-C10-C11 125°	2.8
3	C1-O2-C3-O4 -4°; O2-C3-C5-C6 -84°; C3-C5-C6-O7 1°; C5-C6-C8-C9 0°; C8-C9-C10-C11 131°	3.2
4	C1-O2-C3-O4 -4°; O2-C3-C5-C6 -84°; C3-C5-C6-O7 1°; C5-C6-C8-C9 -2°; C8-C9-C10-C11 -133°	3.7
5	C1-O2-C3-O4 1°; O2-C3-C5-C6 -176°; C3-C5-C6-O7 -107°; C5-C6-C8-C9 -1°; C8-C9-C10-C11 -135°	4.2

**COC(=O)CC(=O)/C=C/F**

conformer	shape	relative energy (kJ/mol)
1	C1-O2-C3-O4 -1°; O2-C3-C5-C6 -75°; C3-C5-C6-O7 112°; C5-C6-C8-C9 -1°	0.0
2	C1-O2-C3-O4 -1°; O2-C3-C5-C6 -79°; C3-C5-C6-O7 111°; C5-C6-C8-C9 1°	0.0
3	C1-O2-C3-O4 1°; O2-C3-C5-C6 69°; C3-C5-C6-O7 -115°; C5-C6-C8-C9 2°	0.1
4	C1-O2-C3-O4 4°; O2-C3-C5-C6 83°; C3-C5-C6-O7 -1°; C5-C6-C8-C9 179°	2.9
5	C1-O2-C3-O4 0°; O2-C3-C5-C6 169°; C3-C5-C6-O7 -116°; C5-C6-C8-C9 175°	3.2

**COC(=O)CC(=O)/C=C\F**

conformer	shape	relative energy (kJ/mol)
1	C1-O2-C3-O4 0°; O2-C3-C5-C6 -173°; C3-C5-C6-O7 -113°; C5-C6-C8-C9 2°	0.0
2	C1-O2-C3-O4 -4°; O2-C3-C5-C6 -82°; C3-C5-C6-O7 -1°; C5-C6-C8-C9 2°	1.7
3	C1-O2-C3-O4 -1°; O2-C3-C5-C6 -14°; C3-C5-C6-O7 112°; C5-C6-C8-C9 4°	2.6
4	C1-O2-C3-O4 0°; O2-C3-C5-C6 -159°; C3-C5-C6-O7 117°; C5-C6-C8-C9 -166°	11.2
5	C1-O2-C3-O4 -4°; O2-C3-C5-C6 -84°; C3-C5-C6-O7 1°; C5-C6-C8-C9 -180°	11.7

**COC(=O)CC(=O)/C=C\c1ccc(N)cc1**

conformer	shape	relative energy (kJ/mol)
1	C1-O2-C3-O4 3°; O2-C3-C5-C6 102°; C3-C5-C6-O7 -29°; C5-C6-C8-C9 -50°; C8-C9-C10-C11 151°	0.0
2	C1-O2-C3-O4 1°; O2-C3-C5-C6 69°; C3-C5-C6-O7 -129°; C5-C6-C8-C9 -169°; C8-C9-C10-C11 174°	1.7
3	C1-O2-C3-O4 0°; O2-C3-C5-C6 -171°; C3-C5-C6-O7 100°; C5-C6-C8-C9 -54°; C8-C9-C10-C11 -37°	4.8
4	C1-O2-C3-O4 -3°; O2-C3-C5-C6 -66°; C3-C5-C6-O7 -32°; C5-C6-C8-C9 24°; C8-C9-C10-C11 47°	6.4
5	C1-O2-C3-O4 -3°; O2-C3-C5-C6 -62°; C3-C5-C6-O7 -40°; C5-C6-C8-C9 30°; C8-C9-C10-C11 43°	6.4